## Bond dissociation enthalpy by substituent, calculated (isolated molecules, 298.15 K, ±2 kJ/mol)

{"substituent": "H", "molecule": "CC(=O)C(=O)CCc1ccccc1", "product": "CC(=O)C(=O)[CH]Cc1ccccc1 + [H]", "bond_dissociation_enthalpy_kj_per_mol": 376}
{"substituent": "aminomethyl", "molecule": "NCCC(=O)C(=O)CCc1ccccc1", "product": "NCCC(=O)C(=O)[CH]Cc1ccccc1 + [H]", "bond_dissociation_enthalpy_kj_per_mol": 378}
{"substituent": "dimethylamino", "molecule": "CN(C)CC(=O)C(=O)CCc1ccccc1", "product": "CN(C)CC(=O)C(=O)[CH]Cc1ccccc1 + [H]", "bond_dissociation_enthalpy_kj_per_mol": 381}
{"substituent": "cyano", "molecule": "N#CCC(=O)C(=O)CCc1ccccc1", "product": "N#CCC(=O)C(=O)[CH]Cc1ccccc1 + [H]", "bond_dissociation_enthalpy_kj_per_mol": 381}
{"substituent": "2-thienyl", "molecule": "O=C(CCc1ccccc1)C(=O)Cc1cccs1", "product": "O=C([CH]Cc1ccccc1)C(=O)Cc1cccs1 + [H]", "bond_dissociation_enthalpy_kj_per_mol": 382}
{"substituent": "acetamido", "molecule": "CC(=O)NCC(=O)C(=O)CCc1ccccc1", "product": "CC(=O)NCC(=O)C(=O)[CH]Cc1ccccc1 + [H]", "bond_dissociation_enthalpy_kj_per_mol": 387}

{"substituent": "methylsulfonyl", "molecule": "CS(=O)(=O)CNS(=O)(=O)CS", "product": "CS(=O)(=O)C[NH] + O=[S](=O)CS", "bond_dissociation_enthalpy_kj_per_mol": 316}
{"substituent": "fluoro", "molecule": "O=S(=O)(CS)NCF", "product": "O=[S](=O)CS + [NH]CF", "bond_dissociation_enthalpy_kj_per_mol": 317}
{"substituent": "carboxy", "molecule": "O=C(O)CNS(=O)(=O)CS", "product": "[NH]CC(=O)O + O=[S](=O)CS", "bond_dissociation_enthalpy_kj_per_mol": 317}
{"substituent": "formyl", "molecule": "O=CCNS(=O)(=O)CS", "product": "[NH]CC=O + O=[S](=O)CS", "bond_dissociation_enthalpy_kj_per_mol": 317}
{"substituent": "methylthio", "molecule": "CSCNS(=O)(=O)CS", "product": "CSC[NH] + O=[S](=O)CS", "bond_dissociation_enthalpy_kj_per_mol": 318}
{"substituent": "trifluoromethyl", "molecule": "O=S(=O)(CS)NCC(F)(F)F", "product": "O=[S](=O)CS + [NH]CC(F)(F)F", "bond_dissociation_enthalpy_kj_per_mol": 318}
{"substituent": "methoxycarbonyl", "molecule": "COC(=O)CNS(=O)(=O)CS", "product": "COC(=O)C[NH] + O=[S](=O)CS", "bond_dissociation_enthalpy_kj_per_mol": 318}
{"substituent": "vinyl", "molecule": "C=CCNS(=O)(=O)CS", "product": "C=CC[NH] + O=[S](=O)CS", "bond_dissociation_enthalpy_kj_per_mol": 319}
{"substituent": "methyl", "molecule": "CCNS(=O)(=O)CS", "product": "CC[NH] + O=[S](=O)CS", "bond_dissociation_enthalpy_kj_per_mol": 319}
{"substituent": "ethyl", "molecule": "CCCNS(=O)(=O)CS", "product": "CCC[NH] + O=[S](=O)CS", "bond_dissociation_enthalpy_kj_per_mol": 319}
{"substituent": "tert-butyl", "molecule": "CC(C)(C)CNS(=O)(=O)CS", "product": "CC(C)(C)C[NH] + O=[S](=O)CS", "bond_dissociation_enthalpy_kj_per_mol": 320}
{"substituent": "amino", "molecule": "NCNS(=O)(=O)CS", "product": "[NH]CN + O=[S](=O)CS", "bond_dissociation_enthalpy_kj_per_mol": 320}
{"substituent": "chloro", "molecule": "O=S(=O)(CS)NCCl", "product": "O=[S](=O)CS + [NH]CCl", "bond_dissociation_enthalpy_kj_per_mol": 321}
{"substituent": "ethynyl", "molecule": "C#CCNS(=O)(=O)CS", "product": "C#CC[NH] + O=[S](=O)CS", "bond_dissociation_enthalpy_kj_per_mol": 322}
{"substituent": "bromo", "molecule": "O=S(=O)(CS)NCBr", "product": "O=[S](=O)CS + [NH]CBr", "bond_dissociation_enthalpy_kj_per_mol": 322}
{"substituent": "acetoxy", "molecule": "CC(=O)OCNS(=O)(=O)CS", "product": "CC(=O)OC[NH] + O=[S](=O)CS", "bond_dissociation_enthalpy_kj_per_mol": 323}
{"substituent": "hydroxy", "molecule": "O=S(=O)(CS)NCO", "product": "O=[S](=O)CS + [NH]CO", "bond_dissociation_enthalpy_kj_per_mol": 324}
{"substituent": "methoxy", "molecule": "COCNS(=O)(=O)CS", "product": "COC[NH] + O=[S](=O)CS", "bond_dissociation_enthalpy_kj_per_mol": 325}
{"substituent": "phenyl", "molecule": "O=S(=O)(CS)NCc1ccccc1", "product": "O=[S](=O)CS + [NH]Cc1ccccc1", "bond_dissociation_enthalpy_kj_per_mol": 327}
{"substituent": "dimethylamino", "molecule": "CN(C)CNS(=O)(=O)CS", "product": "CN(C)C[NH] + O=[S](=O)CS", "bond_dissociation_enthalpy_kj_per_mol": 327}

{"substituent": "vinyl", "molecule": "C=CCOC(=N)CC(C)C", "product": "C=C[CH]OC(=N)CC(C)C + [H]", "bond_dissociation_enthalpy_kj_per_mol": 347}
{"substituent": "4-nitrophenyl", "molecule": "CC(C)CC(=N)OCc1ccc([N+](=O)[O-])cc1", "product": "CC(C)CC(=N)O[CH]c1ccc([N+](=O)[O-])cc1 + [H]", "bond_dissociation_enthalpy_kj_per_mol": 352}
{"substituent": "isopropenyl", "molecule": "C=C(C)COC(=N)CC(C)C", "product": "C=C(C)[CH]OC(=N)CC(C)C + [H]", "bond_dissociation_enthalpy_kj_per_mol": 356}
{"substituent": "4-methylphenyl", "molecule": "Cc1ccc(COC(=N)CC(C)C)cc1", "product": "Cc1ccc([CH]OC(=N)CC(C)C)cc1 + [H]", "bond_dissociation_enthalpy_kj_per_mol": 361}
{"substituent": "methyl", "molecule": "CCOC(=N)CC(C)C", "product": "C[CH]OC(=N)CC(C)C + [H]", "bond_dissociation_enthalpy_kj_per_mol": 409}
{"substituent": "propargyl", "molecule": "C#CCCOC(=N)CC(C)C", "product": "C#CC[CH]OC(=N)CC(C)C + [H]", "bond_dissociation_enthalpy_kj_per_mol": 413}
{"substituent": "H", "molecule": "COC(=N)CC(C)C", "product": "[CH2]OC(=N)CC(C)C + [H]", "bond_dissociation_enthalpy_kj_per_mol": 414}